**Conformers, calculated (isolated molecules, atoms numbered as in the SMILES, hydrogens last, ±0.1 kcal/mol)**

CCOC1(Sc2cnnn2C(=O)OCNC)NCCN1

conformer	shape	ΔE (kcal/mol)
1	C1-C2-O3-C4 -179°; C2-O3-C4-S5 67°; O3-C4-S5-C6 52°; C4-S5-C6-C7 -102°; N9-N10-C11-O12 -143°	0.00
2	C1-C2-O3-C4 178°; C2-O3-C4-S5 62°; O3-C4-S5-C6 50°; C4-S5-C6-C7 0°; N9-N10-C11-O12 180°	0.54
3	C1-C2-O3-C4 -168°; C2-O3-C4-S5 59°; O3-C4-S5-C6 54°; C4-S5-C6-C7 -99°; N9-N10-C11-O12 -148°	1.44
4	C1-C2-O3-C4 173°; C2-O3-C4-S5 170°; O3-C4-S5-C6 78°; C4-S5-C6-C7 -102°; N9-N10-C11-O12 -151°	3.69
5	C1-C2-O3-C4 61°; C2-O3-C4-S5 43°; O3-C4-S5-C6 -179°; C4-S5-C6-C7 -93°; N9-N10-C11-O12 -175°	3.79

C=C[C@H]1CC[C@H](S(N)(=O)=O)S[C@@H]1[Si](C)(C)CNN

conformer	shape	ΔE (kcal/mol)
1	C1-C2-C3-C4 -14°; C5-C6-S7-N8 172°; C6-S7-N8-H28 109°; S11-C12-Si13-C14 154°; C12-Si13-C16-N17 53°; C2 on C3 equatorial; S7 on C6 equatorial; Si13 on C12 equatorial	0.00
2	C1-C2-C3-C4 110°; C5-C6-S7-N8 66°; C6-S7-N8-H28 115°; S11-C12-Si13-C14 155°; C12-Si13-C16-N17 52°; C2 on C3 equatorial; S7 on C6 equatorial; Si13 on C12 equatorial	0.00
3	C1-C2-C3-C4 107°; C5-C6-S7-N8 66°; C6-S7-N8-H28 -119°; S11-C12-Si13-C14 -81°; C12-Si13-C16-N17 -50°; C2 on C3 equatorial; S7 on C6 equatorial; Si13 on C12 equatorial	0.10
4	C1-C2-C3-C4 105°; C5-C6-S7-N8 -63°; C6-S7-N8-H28 -61°; S11-C12-Si13-C14 38°; C12-Si13-C16-N17 -48°; C2 on C3 equatorial; S7 on C6 equatorial; Si13 on C12 equatorial	0.11
5	C1-C2-C3-C4 110°; C5-C6-S7-N8 -61°; C6-S7-N8-H28 124°; S11-C12-Si13-C14 35°; C12-Si13-C16-N17 41°; C2 on C3 equatorial; S7 on C6 equatorial; Si13 on C12 equatorial	0.88